## Calculated geometry of Nc1ccc([C@@H](N)C(=O)NCO)cc1, C9H13N3O2 (isolated molecules, Å, at the energy minimum)

Rotational constants (GHz): 1.461, 0.336, 0.328

27
Nc1ccc([C@@H](N)C(=O)NCO)cc1 C9H13N3O2
H 3.5970 1.9830 2.8730
C 0.1014 1.6551 1.0585
H -1.5101 -3.2287 0.6158
H 3.4559 0.3847 -0.3426
C -1.7262 -0.7143 -0.2201
C -1.8903 -3.1050 -0.3985
H 1.3595 -0.1183 -1.5249
H -1.0341 -1.7285 -1.8232
H 1.2531 2.5066 2.6520
O -2.3614 -0.7274 0.8256
H -3.6027 -2.5624 0.2288
H -0.8401 2.0026 1.4622
C 0.1091 0.9221 -0.1262
H -1.8977 0.4792 -2.7313
H -1.5015 -3.8929 -1.0358
C 1.3309 0.4639 -0.6143
N 3.6975 1.8041 1.8879
H -0.4557 1.2247 -2.6045
C 2.5036 1.4760 1.2420
C 2.5147 0.7417 0.0556
C 1.2793 1.9310 1.7359
C -1.1941 0.5883 -0.8144
N -1.4175 -1.8376 -0.8992
O -3.2897 -3.2081 -0.4136
H -1.9287 1.3494 -0.5407
H 4.4517 1.1623 1.7099
N -1.0040 0.4486 -2.2578